## Tautomeric equilibria (calculated, isolated molecules, 298.15 K, machine-learned potential, ±2 kJ/mol)

tautomer A: tautomer B; ΔH (A to B) (kJ/mol); ΔG (A to B) (kJ/mol); B at equilibrium (%)
O=C(O)N(C=C(O)O)CCO: O=C(O)CN(CCO)C(=O)O; -100; -98; >99
CCC(O)=CC=CC(C)=O: CCC(=O)C=CCC(C)=O; -19; -21; >99
C=C(O)CC=CC(=O)CC: CCC(=O)C=CCC(C)=O; -40; -48; >99
C=C(O)C=CCC(=O)CC: CCC(=O)C=CCC(C)=O; -44; -47; >99
CC=C(O)C=CC=C(C)O: CCC(=O)C=CCC(C)=O; -57; -58; >99
CC(=O)OCNc1cccc(C(=N)O)c1: CC(=O)OCNc1cccc(C(N)=O)c1; -49; -48; >99
C=C(O)OCNc1cccc(C(=N)O)c1: CC(=O)OCNc1cccc(C(N)=O)c1; -164; -165; >99
C=C(O)OCNc1cccc(C(N)=O)c1: CC(=O)OCNc1cccc(C(N)=O)c1; -118; -117; >99
N=C(O)C1COC(C2CC2)C1: NC(=O)C1COC(C2CC2)C1; -53; -54; >99
NC(O)=C1COC(C2CC2)C1: NC(=O)C1COC(C2CC2)C1; -102; -100; >99